## Computed reaction enthalpies from bond strengths (isolated molecules, 298.15 K, bond dissociation enthalpies in kJ/mol, ±2 kJ/mol)

COC(=O)CC(N)CS + water, O → methanol, CO + NC(CS)CC(=O)O
Broken: C-O in COC(=O)CC(N)CS 372.8, O-H in water, O 496.4
Formed: C-O in methanol, CO 384.1, O-H in NC(CS)CC(=O)O 464.4
ΔH = 869.2 - 848.5 = 20.7 kJ/mol

CC(C)(C)c1ccc2cccc(C(N)=O)c2c1 + hydrogen bromide, Br → CC(C)(C)c1ccc2cccc(Br)c2c1 + formamide, NC=O
Broken: C-C in CC(C)(C)c1ccc2cccc(C(N)=O)c2c1 415.9, Br-H in hydrogen bromide, Br 364.7
Formed: C-Br in CC(C)(C)c1ccc2cccc(Br)c2c1 345.7, C-H in formamide, NC=O 392.6
ΔH = 780.6 - 738.3 = 42.3 kJ/mol